Conformers, computed (gas phase, atoms numbered as in the SMILES, hydrogens last, ±0.1 kcal/mol)

CN[C@@H]1CC[C@@H](C#N)c2c(/C(C)=N/OC(=O)OC)ccnc2C1:

conformer  shape                                                                                                      ΔE (kcal/mol)
1          C1-N2-C3-C4 -168°; C9-C10-C11-C12 139°; C11-N13-O14-C15 -163°; N13-O14-C15-O16 10°; O14-C15-O17-C18 -178°  0.00
2          C1-N2-C3-C4 -73°; C9-C10-C11-C12 138°; C11-N13-O14-C15 -161°; N13-O14-C15-O16 10°; O14-C15-O17-C18 -177°   0.18
3          C1-N2-C3-C4 -72°; C9-C10-C11-C12 137°; C11-N13-O14-C15 -168°; N13-O14-C15-O16 -171°; O14-C15-O17-C18 180°  1.77
4          C1-N2-C3-C4 -55°; C9-C10-C11-C12 139°; C11-N13-O14-C15 -164°; N13-O14-C15-O16 9°; O14-C15-O17-C18 -178°    1.95
5          C1-N2-C3-C4 -170°; C9-C10-C11-C12 -141°; C11-N13-O14-C15 147°; N13-O14-C15-O16 -15°; O14-C15-O17-C18 177°  2.37

CN[C@@H]1CC[C@@H](C#N)c2c(/C(C)=N\OC(=O)OC)ccnc2C1:

conformer  shape                                                                                                       ΔE (kcal/mol)
1          C1-N2-C3-C4 -71°; C9-C10-C11-C12 106°; C11-N13-O14-C15 147°; N13-O14-C15-O16 -10°; O14-C15-O17-C18 -1°      0.00
2          C1-N2-C3-C4 -158°; C9-C10-C11-C12 104°; C11-N13-O14-C15 -170°; N13-O14-C15-O16 7°; O14-C15-O17-C18 -178°    1.71
3          C1-N2-C3-C4 -65°; C9-C10-C11-C12 104°; C11-N13-O14-C15 -173°; N13-O14-C15-O16 5°; O14-C15-O17-C18 -179°     1.93
4          C1-N2-C3-C4 -68°; C9-C10-C11-C12 116°; C11-N13-O14-C15 -169°; N13-O14-C15-O16 9°; O14-C15-O17-C18 -177°     2.07
5          C1-N2-C3-C4 -158°; C9-C10-C11-C12 104°; C11-N13-O14-C15 -173°; N13-O14-C15-O16 -173°; O14-C15-O17-C18 180°  2.84

CN[C@@H]1CC[C@H](C#N)c2c(/C(C)=N\OC(=O)OC)ccnc2C1:

conformer  shape                                                                                                      ΔE (kcal/mol)
1          C1-N2-C3-C4 -160°; C9-C10-C11-C12 113°; C11-N13-O14-C15 145°; N13-O14-C15-O16 -18°; O14-C15-O17-C18 170°   0.00
2          C1-N2-C3-C4 -175°; C9-C10-C11-C12 -114°; C11-N13-O14-C15 177°; N13-O14-C15-O16 -4°; O14-C15-O17-C18 178°   2.48
3          C1-N2-C3-C4 -81°; C9-C10-C11-C12 111°; C11-N13-O14-C15 148°; N13-O14-C15-O16 -18°; O14-C15-O17-C18 170°    2.49
4          C1-N2-C3-C4 70°; C9-C10-C11-C12 -111°; C11-N13-O14-C15 172°; N13-O14-C15-O16 172°; O14-C15-O17-C18 -179°   2.51
5          C1-N2-C3-C4 -160°; C9-C10-C11-C12 109°; C11-N13-O14-C15 148°; N13-O14-C15-O16 159°; O14-C15-O17-C18 -174°  2.93

CN[C@@H]1CC[C@H](C(=O)c2ncco2)CN1:

conformer  shape                                                                                       ΔE (kcal/mol)
1          C1-N2-C3-C4 179°; C5-C6-C7-O8 -25°; C6-C7-C9-N10 -2°; N2 on C3 axial; C7 on C6 equatorial   0.00
2          C1-N2-C3-C4 -71°; C5-C6-C7-O8 -23°; C6-C7-C9-N10 -4°; N2 on C3 axial; C7 on C6 equatorial   0.57
3          C1-N2-C3-C4 -180°; C5-C6-C7-O8 119°; C6-C7-C9-N10 -2°; N2 on C3 axial; C7 on C6 equatorial  0.95
4          C1-N2-C3-C4 178°; C5-C6-C7-O8 -24°; C6-C7-C9-N10 177°; N2 on C3 axial; C7 on C6 equatorial  2.98
5          C1-N2-C3-C4 -73°; C5-C6-C7-O8 -19°; C6-C7-C9-N10 173°; N2 on C3 axial; C7 on C6 equatorial  3.05

CN[C@@H]1CC[C@@H](C(C)(C)C)CN1:

conformer  shape                                                                           ΔE (kcal/mol)
1          C1-N2-C3-C4 -176°; C5-C6-C7-C8 -174°; N2 on C3 equatorial; C7 on C6 equatorial  0.00
2          C1-N2-C3-C4 -166°; C5-C6-C7-C8 -167°                                            2.96
3          C1-N2-C3-C4 -66°; C5-C6-C7-C8 53°                                               4.48
4          C1-N2-C3-C4 68°; C5-C6-C7-C8 -62°; N2 on C3 equatorial; C7 on C6 equatorial     4.58
5          C1-N2-C3-C4 -172°; C5-C6-C7-C8 -168°                                            5.03

CN[C@@H]1CC[C@@H](C(C)C)CO1:

conformer  shape                                                                          ΔE (kcal/mol)
1          C1-N2-C3-C4 62°; C5-C6-C7-C8 -168°; N2 on C3 equatorial; C7 on C6 equatorial   0.00
2          C1-N2-C3-C4 -169°; C5-C6-C7-C8 -59°; N2 on C3 equatorial; C7 on C6 equatorial  0.77
3          C1-N2-C3-C4 -168°; C5-C6-C7-C8 57°; N2 on C3 equatorial; C7 on C6 equatorial   1.25
4          C1-N2-C3-C4 -179°; C5-C6-C7-C8 66°                                             2.40
5          C1-N2-C3-C4 -69°; C5-C6-C7-C8 58°; N2 on C3 equatorial; C7 on C6 equatorial    2.94